**Computed conformers (isolated molecules, atoms numbered as in the SMILES, hydrogens last, ±0.1 kcal/mol)**

CC/C=C\C=C/CF:

conformer: shape | ΔE (kcal/mol)
1: C1-C2-C3-C4 109°; C3-C4-C5-C6 178°; C5-C6-C7-F8 125° | 0.00
2: C1-C2-C3-C4 -112°; C3-C4-C5-C6 177°; C5-C6-C7-F8 132° | 0.01
3: C1-C2-C3-C4 129°; C3-C4-C5-C6 52°; C5-C6-C7-F8 135° | 1.27
4: C1-C2-C3-C4 112°; C3-C4-C5-C6 178°; C5-C6-C7-F8 -3° | 1.33
5: C1-C2-C3-C4 -124°; C3-C4-C5-C6 60°; C5-C6-C7-F8 -113° | 1.79

CC/C=C\C=C\CF:

1: C1-C2-C3-C4 114°; C3-C4-C5-C6 179°; C5-C6-C7-F8 -120° | 0.00
2: C1-C2-C3-C4 108°; C3-C4-C5-C6 -42°; C5-C6-C7-F8 -119° | 2.86
3: C1-C2-C3-C4 139°; C3-C4-C5-C6 38°; C5-C6-C7-F8 -121° | 2.89
4: C1-C2-C3-C4 -1°; C3-C4-C5-C6 178°; C5-C6-C7-F8 -122° | 3.08

N[C@@]12CCC[C@H](C(F)(F)F)CC[C@@H]1COCC2:

1: H18-N1-C2-C3 179°; C5-C6-C7-F8 180° | 0.00
2: H18-N1-C2-C3 -57°; C5-C6-C7-F8 60°; hydrogen bond N1-H···O15 2.27 Å | 1.00
3: H18-N1-C2-C3 173°; C5-C6-C7-F8 60° | 1.20
4: H18-N1-C2-C3 178°; C5-C6-C7-F8 166° | 1.93
5: H18-N1-C2-C3 169°; C5-C6-C7-F8 -67° | 2.92